## Conformers, calculated (isolated molecules, atoms numbered as in the SMILES, hydrogens last, ±0.1 kcal/mol)

### CCOc1ccc2c(N(C)C)cnc(SCCN)c2n1

conformer: shape | ΔE (kcal/mol)
- 1: C1-C2-O3-C4 80°; C2-O3-C4-C5 -180°; C7-C8-N9-C10 -159°; N13-C14-S15-C16 2°; C14-S15-C16-C17 -96° | 0.00
- 2: C1-C2-O3-C4 81°; C2-O3-C4-C5 -179°; C7-C8-N9-C10 160°; N13-C14-S15-C16 1°; C14-S15-C16-C17 178° | 1.50
- 3: C1-C2-O3-C4 -81°; C2-O3-C4-C5 179°; C7-C8-N9-C10 -159°; N13-C14-S15-C16 3°; C14-S15-C16-C17 92° | 1.70
- 4: C1-C2-O3-C4 -80°; C2-O3-C4-C5 -179°; C7-C8-N9-C10 -68°; N13-C14-S15-C16 2°; C14-S15-C16-C17 80° | 3.99
- 5: C1-C2-O3-C4 -80°; C2-O3-C4-C5 180°; C7-C8-N9-C10 67°; N13-C14-S15-C16 0°; C14-S15-C16-C17 81° | 5.67

### C#CC[C@H](C=C)OC/C=C\c1cccs1

- 1: C2-C3-C4-C5 -65°; C3-C4-C5-C6 125°; C3-C4-O7-C8 -166°; C4-O7-C8-C9 76°; O7-C8-C9-C10 -118° | 0.00
- 2: C2-C3-C4-C5 57°; C3-C4-C5-C6 124°; C3-C4-O7-C8 -165°; C4-O7-C8-C9 76°; O7-C8-C9-C10 -118° | 0.63
- 3: C2-C3-C4-C5 -60°; C3-C4-C5-C6 -111°; C3-C4-O7-C8 -156°; C4-O7-C8-C9 72°; O7-C8-C9-C10 -123° | 1.51
- 4: C2-C3-C4-C5 -177°; C3-C4-C5-C6 -122°; C3-C4-O7-C8 -99°; C4-O7-C8-C9 163°; O7-C8-C9-C10 -132° | 2.11
- 5: C2-C3-C4-C5 62°; C3-C4-C5-C6 -106°; C3-C4-O7-C8 -158°; C4-O7-C8-C9 -178°; O7-C8-C9-C10 -157° | 2.70